Conformers (computed, gas phase, atoms numbered as in the SMILES, hydrogens last, ±0.4 kJ/mol)

N#Cc1ccc([C@@H]2CC[C@@H]([C@H]3CO3)C2=O)cc1

conformer  shape                                    ΔE (kJ/mol)
1          C5-C6-C7-C8 1°; C9-C10-C11-C12 -27°      0.0
2          C5-C6-C7-C8 180°; C9-C10-C11-C12 -151°   3.5
3          C5-C6-C7-C8 -177°; C9-C10-C11-C12 -41°   4.7
4          C5-C6-C7-C8 -176°; C9-C10-C11-C12 -151°  9.0

FCSCOC(F)(F)F

conformer  shape                                                                  ΔE (kJ/mol)
1          F1-C2-S3-C4 70°; C2-S3-C4-O5 71°; S3-C4-O5-C6 -165°; C4-O5-C6-F7 63°   0.0
2          F1-C2-S3-C4 72°; C2-S3-C4-O5 73°; S3-C4-O5-C6 -176°; C4-O5-C6-F7 -59°  0.1
3          F1-C2-S3-C4 80°; C2-S3-C4-O5 -78°; S3-C4-O5-C6 -95°; C4-O5-C6-F7 57°   6.2
4          F1-C2-S3-C4 81°; C2-S3-C4-O5 -78°; S3-C4-O5-C6 175°; C4-O5-C6-F7 57°   6.5

13
FCSCOC(F)(F)F conformer 1, 0.0 kJ/mol
F 2.082 -0.881 -1.511
C 1.124 0.025 -1.917
S -0.523 -0.661 -1.832
C -0.682 -0.728 -0.059
O -0.809 0.607 0.459
C -0.624 0.708 1.785
F 0.612 0.356 2.155
F -0.821 1.963 2.137
F -1.467 -0.067 2.476
H 1.304 0.288 -2.956
H 1.196 0.902 -1.277
H -1.581 -1.298 0.164
H 0.189 -1.212 0.377

13
FCSCOC(F)(F)F conformer 2, 0.1 kJ/mol
F 1.374 -1.029 -2.243
C 0.773 -1.755 -1.234
S 1.428 -1.334 0.373
C 0.698 0.282 0.537
O -0.711 0.141 0.785
C -1.385 1.301 0.842
F -0.920 2.112 1.798
F -1.320 1.986 -0.305
F -2.650 1.034 1.096
H 0.976 -2.811 -1.392
H -0.296 -1.558 -1.268
H 1.178 0.771 1.382
H 0.855 0.859 -0.372

13
FCSCOC(F)(F)F conformer 3, 6.2 kJ/mol
F -1.864 -1.658 0.800
C -0.569 -1.977 1.144
S 0.618 -1.479 -0.091
C 0.766 0.264 0.310
O -0.316 1.074 -0.154
C -0.121 1.669 -1.342
F 0.158 0.801 -2.317
F -1.218 2.326 -1.659
F 0.898 2.539 -1.307
H -0.495 -3.059 1.237
H -0.345 -1.497 2.095
H 0.776 0.385 1.388
H 1.710 0.613 -0.103

13
FCSCOC(F)(F)F conformer 4, 6.5 kJ/mol
F -0.818 -0.129 2.480
C -1.492 0.728 1.642
S -0.400 1.789 0.708
C 0.082 0.681 -0.598
O 1.077 -0.237 -0.122
C 1.420 -1.185 -1.006
F 1.873 -0.671 -2.156
F 0.392 -1.981 -1.326
F 2.370 -1.926 -0.475
H -2.119 1.379 2.247
H -2.100 0.132 0.964
H 0.499 1.291 -1.397
H -0.783 0.129 -0.963